Calculated positions (Å), relaxed molecules. Atoms in no particular order

atom x y z
C1 -0.40 -0.64 0.89
C2 2.25 0.31 0.51
H3 0.14 -1.36 1.50
P4 0.76 -0.10 -0.40
H5 2.67 -0.61 0.93
H6 2.98 0.74 -0.18
H7 -1.32 -2.05 -0.45
H8 0.04 2.20 -0.22
C9 0.16 1.47 -1.03
C10 -2.57 -0.39 -0.31
O11 0.93 -1.14 -1.44
C12 -1.63 -1.34 0.31
N13 -3.28 0.38 -0.78
H14 0.88 1.85 -1.75
H15 -0.80 1.33 -1.52
H16 -0.69 0.20 1.54
H17 -2.17 -1.88 1.09
H18 2.05 1.02 1.31

Bonds of each atom but hydrogen, with their lengths:
C1: H3 1.09, P4 1.82, C12 1.53, H16 1.10
C2: P4 1.79, H5 1.10, H6 1.09, H18 1.09
P4: C1 1.82, C2 1.79, C9 1.79, O11 1.48
C9: P4 1.79, H8 1.10, H14 1.09, H15 1.09
C10: C12 1.47, N13 1.15
O11: P4 1.48
C12: C1 1.53, H7 1.09, C10 1.47, H17 1.09
N13: C10 1.15

Double bond: P4=O11
Triple bond: C10#N13

SMILES: CP(C)(=O)CCC#N

Atoms in the order of the SMILES: C9, P4, C2, O11, C1, C12, C10, N13

atom x y z
H1 -1.93 1.27 -1.62
C2 -0.97 0.10 -0.08
C3 1.97 -0.10 2.30
C4 -1.65 -1.20 -0.49
C5 -0.92 1.03 -1.28
C6 0.40 -0.17 0.49
O7 0.59 2.76 -1.66
N8 2.94 -0.68 1.58
N9 -0.28 2.33 -0.92
H10 -1.59 0.57 0.68
H11 3.44 -1.46 -0.25
H12 -1.06 -1.71 -1.26
C13 0.70 0.17 1.80
H14 2.22 0.17 3.31
O15 -0.68 2.88 0.10
H16 -1.71 -1.86 0.39
H17 -0.34 0.63 -2.11
C18 1.40 -0.77 -0.27
C19 2.64 -1.00 0.32
H20 -3.41 -1.69 -1.18
H21 -0.04 0.66 2.42
H22 1.25 -1.05 -1.30
O23 -2.95 -0.88 -0.97

Bonds of each atom but hydrogen, with their lengths:
C2: C4 1.52, C5 1.52, C6 1.51, H10 1.09
C3: N8 1.34, C13 1.39, H14 1.07
C4: C2 1.52, H12 1.10, H16 1.10, O23 1.42
C5: H1 1.09, C2 1.52, N9 1.49, H17 1.09
C6: C2 1.51, C13 1.39, C18 1.39
O7: N9 1.22
N8: C3 1.34, C19 1.33
N9: C5 1.49, O7 1.22, O15 1.23
C13: C3 1.39, C6 1.39, H21 1.08
O15: N9 1.23
C18: C6 1.39, C19 1.39, H22 1.08
C19: N8 1.33, H11 1.08, C18 1.39
O23: C4 1.42, H20 0.95

Double bond: O7=N9
Aromatic bonds: C3:N8, C3:C13, C6:C13, C6:C18, N8:C19, C18:C19

SMILES: O=[N+]([O-])C[C@@H](CO)c1ccncc1

Atoms in the order of the SMILES: O7, N9, O15, C5, C2, C4, O23, C6, C13, C3, N8, C19, C18

atom x y z
C1 0.14 -1.80 -1.65
H2 -0.34 3.41 3.07
H3 -2.08 1.82 1.69
C4 -1.19 -2.13 -1.88
O5 -1.60 -3.10 -2.75
N6 2.42 4.69 4.05
H7 3.07 2.98 1.49
H8 1.48 -0.53 -0.56
C9 -1.01 1.79 1.65
O10 1.08 1.22 1.11
H11 3.07 1.86 2.84
H12 -3.23 -1.74 -1.39
C13 -1.89 -0.46 -0.30
H14 0.94 -2.30 -2.16
C15 -0.10 2.63 2.38
C16 2.47 3.81 3.31
C17 -2.21 -1.46 -1.20
C18 -0.56 -0.11 -0.05
C19 -0.59 -3.79 -3.46
C20 1.14 2.24 2.01
H21 -2.69 0.04 0.23
H22 0.07 -4.33 -2.78
H23 -1.11 -4.50 -4.09
H24 -0.01 -3.11 -4.08
C25 2.52 2.68 2.38
C26 -0.24 0.95 0.89
C27 0.44 -0.79 -0.74

Bonds of each atom but hydrogen, with their lengths:
C1: C4 1.39, H14 1.07, C27 1.39
C4: C1 1.39, O5 1.37, C17 1.40
O5: C4 1.37, C19 1.41
N6: C16 1.15
C9: H3 1.07, C15 1.44, C26 1.37
O10: C20 1.36, C26 1.37
C13: C17 1.38, C18 1.40, H21 1.08
C15: H2 1.07, C9 1.44, C20 1.35
C16: N6 1.15, C25 1.46
C17: C4 1.40, H12 1.07, C13 1.38
C18: C13 1.40, C26 1.45, C27 1.39
C19: O5 1.41, H22 1.09, H23 1.08, H24 1.09
C20: O10 1.36, C15 1.35, C25 1.49
C25: H7 1.09, H11 1.09, C16 1.46, C20 1.49
C26: C9 1.37, O10 1.37, C18 1.45
C27: C1 1.39, H8 1.09, C18 1.39

Triple bond: N6#C16
Aromatic bonds: C1:C4, C1:C27, C4:C17, C9:C15, C9:C26, O10:C20, O10:C26, C13:C17, C13:C18, C15:C20, C18:C27

SMILES: COc1ccc(-c2ccc(CC#N)o2)cc1

Atoms in the order of the SMILES: C19, O5, C4, C17, C13, C18, C26, C9, C15, C20, C25, C16, N6, O10, C27, C1

atom x y z
H1 -1.58 0.04 0.66
H2 -0.68 1.28 -0.21
C3 0.30 0.55 1.54
F4 -1.02 0.36 -2.49
H5 0.46 -0.38 2.10
C6 -0.06 -0.70 -0.65
H7 2.32 1.28 2.08
H8 0.93 -0.44 -1.00
F9 -0.51 -1.72 -2.73
C10 1.65 1.13 1.22
O11 2.01 1.43 0.10
H12 -0.17 1.24 2.25
F13 -2.21 -1.17 -1.53
Br14 0.11 -2.44 0.19
C15 -0.59 0.34 0.33
C16 -0.96 -0.82 -1.86

Bonds of each atom but hydrogen, with their lengths:
C3: H5 1.10, C10 1.50, H12 1.10, C15 1.52
F4: C16 1.34
C6: H8 1.08, Br14 1.94, C15 1.52, C16 1.51
F9: C16 1.33
C10: C3 1.50, H7 1.10, O11 1.21
O11: C10 1.21
F13: C16 1.34
Br14: C6 1.94
C15: H1 1.09, H2 1.09, C3 1.52, C6 1.52
C16: F4 1.34, C6 1.51, F9 1.33, F13 1.34

Double bond: C10=O11

SMILES: O=CCC[C@@H](Br)C(F)(F)F

Atoms in the order of the SMILES: O11, C10, C3, C15, C6, Br14, C16, F13, F4, F9